Calculated interaction energies (gas phase, molecules kept rigid in the shapes that they have in contact, zero with the same shapes far apart, ±0.4 kJ/mol)

**formate, O=C[O-] and OC=O, O···H**

{"distance_angstrom": 1.11, "energy_kj_per_mol": -84}
{"distance_angstrom": 1.31, "energy_kj_per_mol": -151}
{"distance_angstrom": 1.51, "energy_kj_per_mol": -165}
{"distance_angstrom": 1.71, "energy_kj_per_mol": -158}
{"distance_angstrom": 1.91, "energy_kj_per_mol": -143}
{"distance_angstrom": 2.21, "energy_kj_per_mol": -120}
{"distance_angstrom": 2.51, "energy_kj_per_mol": -99}
{"distance_angstrom": 3.01, "energy_kj_per_mol": -74}
{"distance_angstrom": 3.51, "energy_kj_per_mol": -57}
{"distance_angstrom": 4.51, "energy_kj_per_mol": -37}
{"distance_angstrom": 5.51, "energy_kj_per_mol": -26}
{"distance_angstrom": 7.51, "energy_kj_per_mol": -14}

**C=C/C=N/C#N and ethane, CC, C···C**

{"distance_angstrom": 3.01, "energy_kj_per_mol": -4}
{"distance_angstrom": 3.21, "energy_kj_per_mol": -9}
{"distance_angstrom": 3.41, "energy_kj_per_mol": -10}
{"distance_angstrom": 3.61, "energy_kj_per_mol": -9}
{"distance_angstrom": 3.81, "energy_kj_per_mol": -8}
{"distance_angstrom": 4.11, "energy_kj_per_mol": -6}
{"distance_angstrom": 4.41, "energy_kj_per_mol": -5}
{"distance_angstrom": 4.91, "energy_kj_per_mol": -3}
{"distance_angstrom": 5.41, "energy_kj_per_mol": -1}
{"distance_angstrom": 6.41, "energy_kj_per_mol": -1}
{"distance_angstrom": 7.41, "energy_kj_per_mol": 0}
{"distance_angstrom": 9.41, "energy_kj_per_mol": 0}